# Conformers, computed (isolated molecules, atoms numbered as in the SMILES, hydrogens last, machine-learned potential, ±0.4 kJ/mol)

## CC(=O)O/C=C/C=C/C=C/CN

conformer,shape,ΔE (kJ/mol)
1,C1-C2-O4-C5 180°; C2-O4-C5-C6 180°; C5-C6-C7-C8 -180°; C7-C8-C9-C10 -180°; C9-C10-C11-N12 124°,0.0
2,C1-C2-O4-C5 -180°; C2-O4-C5-C6 179°; C5-C6-C7-C8 179°; C7-C8-C9-C10 -28°; C9-C10-C11-N12 -115°,13.3
3,C1-C2-O4-C5 180°; C2-O4-C5-C6 -4°; C5-C6-C7-C8 -180°; C7-C8-C9-C10 180°; C9-C10-C11-N12 -116°,14.2
4,C1-C2-O4-C5 -179°; C2-O4-C5-C6 6°; C5-C6-C7-C8 -180°; C7-C8-C9-C10 -180°; C9-C10-C11-N12 -124°,14.2
5,C1-C2-O4-C5 180°; C2-O4-C5-C6 1°; C5-C6-C7-C8 -180°; C7-C8-C9-C10 180°; C9-C10-C11-N12 0°,14.5

## CC(=O)O/C=C/C=C/C=C\CN

conformer,shape,ΔE (kJ/mol)
1,C1-C2-O4-C5 180°; C2-O4-C5-C6 -179°; C5-C6-C7-C8 -179°; C7-C8-C9-C10 -179°; C9-C10-C11-N12 -125°,0.0
2,C1-C2-O4-C5 179°; C2-O4-C5-C6 179°; C5-C6-C7-C8 180°; C7-C8-C9-C10 179°; C9-C10-C11-N12 126°,5.7
3,C1-C2-O4-C5 180°; C2-O4-C5-C6 -180°; C5-C6-C7-C8 -180°; C7-C8-C9-C10 -180°; C9-C10-C11-N12 0°,12.3
4,C1-C2-O4-C5 178°; C2-O4-C5-C6 -180°; C5-C6-C7-C8 30°; C7-C8-C9-C10 -180°; C9-C10-C11-N12 -126°,12.6
5,C1-C2-O4-C5 179°; C2-O4-C5-C6 -3°; C5-C6-C7-C8 180°; C7-C8-C9-C10 180°; C9-C10-C11-N12 123°,13.6

## CC(=O)O/C=C/C=C\C=C/CN

conformer,shape,ΔE (kJ/mol)
1,C1-C2-O4-C5 -179°; C2-O4-C5-C6 -178°; C5-C6-C7-C8 180°; C7-C8-C9-C10 179°; C9-C10-C11-N12 130°,0.0
2,C1-C2-O4-C5 -180°; C2-O4-C5-C6 -179°; C5-C6-C7-C8 -180°; C7-C8-C9-C10 -179°; C9-C10-C11-N12 -111°,0.1
3,C1-C2-O4-C5 180°; C2-O4-C5-C6 -180°; C5-C6-C7-C8 176°; C7-C8-C9-C10 -52°; C9-C10-C11-N12 -134°,7.5
4,C1-C2-O4-C5 -180°; C2-O4-C5-C6 -178°; C5-C6-C7-C8 176°; C7-C8-C9-C10 -52°; C9-C10-C11-N12 -128°,8.4
5,C1-C2-O4-C5 -179°; C2-O4-C5-C6 4°; C5-C6-C7-C8 180°; C7-C8-C9-C10 179°; C9-C10-C11-N12 112°,13.0

## CC(=O)CNS(=O)(=O)COC(C)=O

conformer,shape,ΔE (kJ/mol)
1,C1-C2-C4-N5 174°; C2-C4-N5-S6 -139°; C4-N5-S6-O7 -178°; N5-S6-C9-O10 51°; S6-C9-O10-C11 -102°,0.0
2,C1-C2-C4-N5 -174°; C2-C4-N5-S6 98°; C4-N5-S6-O7 177°; N5-S6-C9-O10 127°; S6-C9-O10-C11 -80°,5.8
3,C1-C2-C4-N5 173°; C2-C4-N5-S6 154°; C4-N5-S6-O7 -24°; N5-S6-C9-O10 55°; S6-C9-O10-C11 -96°,6.8
4,C1-C2-C4-N5 -175°; C2-C4-N5-S6 78°; C4-N5-S6-O7 150°; N5-S6-C9-O10 -102°; S6-C9-O10-C11 69°; hydrogen bond N5-H···O13 2.10 Å,10.6

## O=[N+]([O-])C=C=C[C@H]1CO1

conformer,shape,ΔE (kJ/mol)
1,O1-N2-C4-C5 1°; C5-C6-C7-C8 149°,0.0
2,O1-N2-C4-C5 -2°; C5-C6-C7-C8 -73°,5.8

## C[Si](C)(C)/C=C\CB(O)O

conformer,shape,ΔE (kJ/mol)
1,C1-Si2-C5-C6 -177°; C5-C6-C7-B8 94°; C6-C7-B8-O9 164°; C7-B8-O9-H24 177°; C7-B8-O10-H25 0°,0.0
2,C1-Si2-C5-C6 -63°; C5-C6-C7-B8 -96°; C6-C7-B8-O9 -160°; C7-B8-O9-H24 -178°; C7-B8-O10-H25 -1°,0.0
3,C1-Si2-C5-C6 -63°; C5-C6-C7-B8 -96°; C6-C7-B8-O9 -162°; C7-B8-O9-H24 2°; C7-B8-O10-H25 -1°,9.2